Proton affinities of CN(C=CN)CCN, calculated (isolated molecules, 298.15 K, ±0.5 kcal/mol)

ion formed: atom | proton affinity (kcal/mol)
C[NH+](C=CN)CCN: N | 236.0
CN(C=CN)CC[NH3+]: N | 234.5
CN(C=C[NH3+])CCN: N | 232.2